**Conformers (computed, gas phase, atoms numbered as in the SMILES, hydrogens last, ±0.1 kcal/mol)**

Oc1nnc2c(/C=C/c3ccccc3)cc(Br)cc2c1S

conformer: shape, relative energy (kcal/mol)
1: H22-O1-C2-N3 0°; C5-C6-C7-C8 -160°; C7-C8-C9-C10 0°; C19-C20-S21-H32 180°, 0.00
2: H22-O1-C2-N3 0°; C5-C6-C7-C8 -2°; C7-C8-C9-C10 -12°; C19-C20-S21-H32 179°, 1.04

Oc1nnc2c(/C=C\c3ccccc3)cc(Br)cc2c1S

1: H22-O1-C2-N3 0°; C5-C6-C7-C8 141°; C7-C8-C9-C10 136°; C19-C20-S21-H32 180°, 0.00
2: H22-O1-C2-N3 0°; C5-C6-C7-C8 143°; C7-C8-C9-C10 138°; C19-C20-S21-H32 -179°, 0.00
3: H22-O1-C2-N3 0°; C5-C6-C7-C8 54°; C7-C8-C9-C10 37°; C19-C20-S21-H32 -180°, 1.80
4: H22-O1-C2-N3 0°; C5-C6-C7-C8 -52°; C7-C8-C9-C10 141°; C19-C20-S21-H32 180°, 1.82

Oc1nncnc1C(F)(F)F

1: H12-O1-C2-N3 0°; N6-C7-C8-F9 -1°, 0.00
2: H12-O1-C2-N3 178°; N6-C7-C8-F9 -54°, 4.13

Oc1nnn[nH]1

1: H7-O1-C2-N3 0°, 0.00
2: H7-O1-C2-N3 -178°, 6.16

Oc1nnsc1NCc1cc2c([nH]1)[C@@H](OCc1nnn[nH]1)SCC2

1: H25-O1-C2-N3 -24°; S5-C6-N7-C8 52°; C6-N7-C8-C9 67°; N7-C8-C9-C10 103°; C12-C14-O15-C16 49°; hydrogen bond O1-H···N18 1.84 Å, 0.00
2: H25-O1-C2-N3 -17°; S5-C6-N7-C8 -123°; C6-N7-C8-C9 40°; N7-C8-C9-C10 70°; C12-C14-O15-C16 -172°; hydrogen bond N21-H···N3 1.96 Å, 1.36
3: H25-O1-C2-N3 23°; S5-C6-N7-C8 -139°; C6-N7-C8-C9 51°; N7-C8-C9-C10 80°; C12-C14-O15-C16 -62°; hydrogen bond O1-H···N18 1.86 Å, 3.06
4: H25-O1-C2-N3 -3°; S5-C6-N7-C8 20°; C6-N7-C8-C9 -171°; N7-C8-C9-C10 43°; C12-C14-O15-C16 57°; hydrogen bond N7-H···N20 2.27 Å, 5.48
5: H25-O1-C2-N3 2°; S5-C6-N7-C8 -33°; C6-N7-C8-C9 67°; N7-C8-C9-C10 -138°; C12-C14-O15-C16 52°, 6.10

Oc1nsc(CC/C=C/[C@@H]2CSC[C@@H]3CCCC[C@@H]32)n1

1: H21-O1-C2-N3 0°; S4-C5-C6-C7 114°; C5-C6-C7-C8 -62°; C6-C7-C8-C9 109°; C8-C9-C10-C11 4°; C9 on C10 equatorial; C15 on C14 equatorial; C18 on C19 axial; C13 on C14 axial; C10 on C19 equatorial, 0.00
2: H21-O1-C2-N3 179°; S4-C5-C6-C7 112°; C5-C6-C7-C8 -63°; C6-C7-C8-C9 114°; C8-C9-C10-C11 3°; C9 on C10 equatorial; C15 on C14 equatorial; C18 on C19 axial; C13 on C14 axial; C10 on C19 equatorial, 0.61
3: H21-O1-C2-N3 0°; S4-C5-C6-C7 121°; C5-C6-C7-C8 177°; C6-C7-C8-C9 116°; C8-C9-C10-C11 2°; C9 on C10 equatorial; C15 on C14 equatorial; C18 on C19 axial; C13 on C14 axial; C10 on C19 equatorial, 0.81
4: H21-O1-C2-N3 0°; S4-C5-C6-C7 116°; C5-C6-C7-C8 176°; C6-C7-C8-C9 113°; C8-C9-C10-C11 -130°; C9 on C10 equatorial; C15 on C14 equatorial; C18 on C19 axial; C13 on C14 axial; C10 on C19 equatorial, 0.87
5: H21-O1-C2-N3 180°; S4-C5-C6-C7 -115°; C5-C6-C7-C8 -175°; C6-C7-C8-C9 -114°; C8-C9-C10-C11 3°; C9 on C10 equatorial; C15 on C14 equatorial; C18 on C19 axial; C13 on C14 axial; C10 on C19 equatorial, 1.25